## Reaction enthalpies from bond strengths, computed (isolated molecules, 298.15 K, bond dissociation enthalpies in kJ/mol, ±3 kJ/mol)

CC(=O)Nc1nc2ccc(C(C)C)cc2[nH]1 + F → CC(C)F + CC(=O)Nc1nc2ccccc2[nH]1; broken C-C in CC(=O)Nc1nc2ccc(C(C)C)cc2[nH]1 422.0, F-H in F 570.3; formed C-F in CC(C)F 482.4, C-H in CC(=O)Nc1nc2ccccc2[nH]1 473.5; ΔH 992.3 - 955.9 = 36.4 kJ/mol